Computed isomers (gas phase, 298.15 K):

C7H10F3N7O4S2 (±0.3 kcal/mol):

isomer,relative enthalpy (kcal/mol)
NN[C@]1([N+](=O)[O-])SCN[C@]1(NCOC(F)(F)F)Oc1cnsn1,6.1
NN[C@]1([N+](=O)[O-])SCN[C@@]1(NCOC(F)(F)F)Oc1cnsn1,0.0

C13H21N5OS3 (±0.3 kcal/mol):

isomer,relative enthalpy (kcal/mol)
NC[C@]1(CCNc2cnno2)CCS[C@@H]1SC[C@]12NC[C@H]1S2,0.0
NC[C@]1(CCNc2cnno2)CCS[C@H]1SC[C@@]12NC[C@@H]1S2,1.7

C22H23NO (±1 kcal/mol):

isomer,relative enthalpy (kcal/mol)
c1cc2c(c(NCCOc3ccc4ccccc4c3)c1)CCCC2,0.0
CC(C)[C@H]1CCc2ccc(OCc3ccc4ncccc4c3)cc21,0.2

C7H13NO2 (±0.2 kcal/mol):

isomer,relative enthalpy (kcal/mol)
CO/C(CC1CC1)=N/CO,0.0
CO/C(CC1CC1)=N\CO,4.3

C12H24BNO4 (±0.8 kcal/mol):

isomer,relative enthalpy (kcal/mol)
CO[C@](C)(CB(O)O)[C@@H]1CCC[C@H]1CCC(N)=O,0.0
CN[C@@]1(B(O)O)CC[C@H](OC[C@H]2CCOC2)CC1,35.8

C7H16N2O2 (±0.5 kcal/mol):

isomer,relative enthalpy (kcal/mol)
CN(C)CCCCC[N+](=O)[O-],92.7
CCCOC(=O)NCN(C)C,18.7
CC(C)(C)CNC(=O)OCN,0.0

C6H14N2O (±0.19 kcal/mol):

isomer,relative enthalpy (kcal/mol)
CN(C)C/N=C/CCO,0.0
CN(C)C/N=C\CCO,3.4

C10H7F3O2 (±0.7 kcal/mol):

isomer,relative enthalpy (kcal/mol)
O=C=C(CC(F)(F)F)Oc1ccccc1,29.0
O=C=C(COC(F)(F)F)c1ccccc1,12.4
O=C1OC[C@H]1c1ccc(C(F)(F)F)cc1,0.0
FC(F)(F)OC#CCOc1ccccc1,59.8
O=C(c1ccc(C(F)(F)F)cc1)[C@H]1CO1,24.4
FC(F)(F)OC1=C[C@H]1Oc1ccccc1,62.5
FC(F)(F)O[C@H]1C=C1Oc1ccccc1,57.8
O=C=C(Cc1ccccc1)OC(F)(F)F,23.5